# Computed deprotonation enthalpies (isolated molecules, 298.15 K, machine-learned potential, ±0.7 kcal/mol)

## O=S(=O)(CC#Cc1ncc[nH]1)C1CCCOC1(Cl)C(F)F

ion formed: atom; deprotonation enthalpy (kcal/mol)
O=S(=O)([CH-]C#Cc1ncc[nH]1)C1CCCOC1(Cl)C(F)F: C; 332.6
O=S(=O)(CC#Cc1ncc[n-]1)C1CCCOC1(Cl)C(F)F: N; 332.9

## O=S(=O)(CC12CCCC1CCC2)c1ccccn1

O=S(=O)([CH-]C12CCCC1CCC2)c1ccccn1: C; 363.1

## O=S(=O)(CC1Cc2nncnc2SC1O)Nc1ccncc1

O=S(=O)(CC1Cc2nncnc2SC1O)[N-]c1ccncc1: N; 314.2
O=S(=O)(CC1Cc2nncnc2SC1[O-])Nc1ccncc1: O; 319.9
O=S(=O)([CH-]C1Cc2nncnc2SC1O)Nc1ccncc1: C; 345.3

## O=S(=O)(CC=Nc1ccccc1)C1CS1

O=S(=O)([CH-]C=Nc1ccccc1)C1CS1: C; 335.3
O=S(=O)(CC=Nc1ccccc1)[C-]1CS1: C; 356.2

## O=S(=O)(CCO)C1CC1

O=S(=O)(CC[O-])C1CC1: O; 359.5
O=S(=O)([CH-]CO)C1CC1: C; 361.0
O=S(=O)(CCO)[C-]1CC1: C; 366.4

## O=S(=O)(CS(=O)(=O)c1ccnnn1)Nc1ccccc1

O=S(=O)(CS(=O)(=O)c1ccnnn1)[N-]c1ccccc1: N; 322.2
O=S(=O)([CH-]S(=O)(=O)c1ccnnn1)Nc1ccccc1: C; 323.4